## Electron affinities of radicals (calculated, isolated molecules, 298.15 K, from a machine-learned potential, ±2 kJ/mol)

radical: anion, electron affinity (kJ/mol)
CC1CC(C[NH])CO1: CC1CC(C[NH-])CO1, 92.5
CC(C)(C)C1[CH]C(=O)N(C=O)CC1: CC(C)(C)C1[CH-]C(=O)N(C=O)CC1, 212.2
[O]CCN=CCCc1ccccc1: [O-]CCN=CCCc1ccccc1, 228.1
[O]CC(Br)CF: [O-]CC(Br)CF, 254.3
[O]C(CCl)C[N+](=O)[O-]: O=[N+]([O-])CC([O-])CCl, 304.1
[O]P(=O)(O)OC=CCCl: O=P([O-])(O)OC=CCCl, 467.2